**Conformers (calculated, isolated molecules, atoms numbered as in the SMILES, hydrogens last, ±0.4 kJ/mol)**

COC(=O)[C@H]1c2nc(C(F)(F)F)sc2CN[C@@]1(S)[C@@H](S)CO

conformer: shape | ΔE (kJ/mol)
1: C1-O2-C3-O4 1°; O2-C3-C5-C6 93°; N7-C8-C9-F10 174°; N16-C17-S18-H30 -92°; N16-C17-C19-S20 167°; hydrogen bond N16-H···O4 2.25 Å | 0.0
2: C1-O2-C3-O4 0°; O2-C3-C5-C6 -23°; N7-C8-C9-F10 179°; N16-C17-S18-H30 179°; N16-C17-C19-S20 174°; hydrogen bond N16-H···O22 1.92 Å | 8.9
3: C1-O2-C3-O4 -1°; O2-C3-C5-C6 -53°; N7-C8-C9-F10 -59°; N16-C17-S18-H30 -90°; N16-C17-C19-S20 178°; hydrogen bond O22-H···N16 1.96 Å | 10.3
4: C1-O2-C3-O4 0°; O2-C3-C5-C6 -1°; N7-C8-C9-F10 -177°; N16-C17-S18-H30 -90°; N16-C17-C19-S20 168°; hydrogen bond N16-H···O22 1.99 Å | 12.0
5: C1-O2-C3-O4 3°; O2-C3-C5-C6 -37°; N7-C8-C9-F10 -63°; N16-C17-S18-H30 -91°; N16-C17-C19-S20 54°; hydrogen bond O22-H···O4 1.91 Å | 19.8

COC(CC(=O)O)(C[S@](C)=O)OC

1: C1-O2-C3-C4 -177°; O2-C3-C4-C5 -179°; C3-C4-C5-O6 -92°; C4-C5-O7-H19 0°; O2-C3-C8-S9 54°; hydrogen bond O7-H···O11 1.73 Å | 0.0
2: C1-O2-C3-C4 -61°; O2-C3-C4-C5 -55°; C3-C4-C5-O6 -71°; C4-C5-O7-H19 -179°; O2-C3-C8-S9 -176° | 10.8
3: C1-O2-C3-C4 -55°; O2-C3-C4-C5 -168°; C3-C4-C5-O6 -1°; C4-C5-O7-H19 -178°; O2-C3-C8-S9 61° | 17.3
4: C1-O2-C3-C4 167°; O2-C3-C4-C5 8°; C3-C4-C5-O6 -96°; C4-C5-O7-H19 2°; O2-C3-C8-S9 -62°; hydrogen bond O7-H···O11 1.70 Å | 22.6
5: C1-O2-C3-C4 -53°; O2-C3-C4-C5 -51°; C3-C4-C5-O6 39°; C4-C5-O7-H19 -178°; O2-C3-C8-S9 76° | 24.0

COC(=O)c1cccc(S(=O)(=O)NC[N+](=O)[O-])c1

1: C1-O2-C3-O4 1°; O2-C3-C5-C6 180°; C8-C9-S10-O11 160°; C9-S10-N13-C14 -67°; S10-N13-C14-N15 85° | 0.0
2: C1-O2-C3-O4 0°; O2-C3-C5-C6 1°; C8-C9-S10-O11 25°; C9-S10-N13-C14 -65°; S10-N13-C14-N15 86° | 1.5
3: C1-O2-C3-O4 0°; O2-C3-C5-C6 179°; C8-C9-S10-O11 166°; C9-S10-N13-C14 -93°; S10-N13-C14-N15 -78° | 9.4
4: C1-O2-C3-O4 1°; O2-C3-C5-C6 179°; C8-C9-S10-O11 -12°; C9-S10-N13-C14 -94°; S10-N13-C14-N15 -77° | 9.8
5: C1-O2-C3-O4 0°; O2-C3-C5-C6 2°; C8-C9-S10-O11 -1°; C9-S10-N13-C14 -92°; S10-N13-C14-N15 -78° | 10.9

Cc1ncc2c(CS(C)(=O)=O)c(C(N)=O)ccc2n1

1: C5-C6-C7-S8 -91°; C6-C7-S8-C9 -170°; C6-C12-C13-N14 -137°; C12-C13-N14-H29 27° | 0.0
2: C5-C6-C7-S8 -88°; C6-C7-S8-C9 64°; C6-C12-C13-N14 -51°; C12-C13-N14-H29 -174°; hydrogen bond N14-H···O10 1.89 Å | 2.1
3: C5-C6-C7-S8 76°; C6-C7-S8-C9 65°; C6-C12-C13-N14 -142°; C12-C13-N14-H29 175° | 2.1
4: C5-C6-C7-S8 84°; C6-C7-S8-C9 72°; C6-C12-C13-N14 143°; C12-C13-N14-H29 -9° | 6.0

C#C[C@H]1CCC[C@H](C)N1

1: C2 on C3 axial; C8 on C7 equatorial | 0.0
2: C2 on C3 equatorial; C8 on C7 axial | 14.1
3: differs in other angles | 30.7

C#C[C@H]1CCC[C@@H](C)N1

1: C2 on C3 equatorial; C8 on C7 equatorial | 0.0
2: C2 on C3 axial; C8 on C7 axial | 10.1
3: differs in other angles | 22.4
4: differs in other angles | 22.5
5: differs in other angles | 23.5